Computed geometry (isolated molecules, Å, at the energy minimum):

28
C8H11N6O2P
O 0.5387 0.2228 3.7549
N 3.5806 1.3001 0.0741
H -0.0612 0.5914 -1.3400
H -2.7969 -1.1847 -0.8569
H -0.4201 -2.5419 2.5668
N 2.5183 0.4368 -0.0783
N 0.2033 -1.0872 3.9066
N -0.2053 -0.4517 0.4321
O 1.7930 2.4964 0.0356
P -0.5495 -1.9456 -0.3643
C -1.7750 2.3883 -0.8214
C -1.9301 -1.4549 -1.4570
H -2.4766 3.1654 -0.5573
H -0.9050 2.2581 1.0931
C 0.0225 -0.4531 1.7908
H 0.6106 -2.9323 -2.2128
C 1.4842 1.2196 -0.0866
H -1.7923 2.0318 -1.8436
C 0.0493 0.8030 -0.2755
N 0.4252 0.6103 2.4354
C -0.9243 1.8961 0.0749
H -2.1904 -2.3189 -2.0693
N 3.2165 2.4905 0.1441
C 0.7920 -2.0484 -1.5999
H 1.7475 -2.1609 -1.0923
H -1.6820 -0.6276 -2.1232
H 0.8429 -1.1790 -2.2568
C -0.1157 -1.5246 2.7265

Structure: C=C[C@@H](c1nnno1)N(c1cnon1)P(C)C

31
C9H16N2O2SSi
C -1.7412 -2.4891 1.9360
H -0.5747 3.2375 -0.4057
C 2.0548 0.7517 -0.6543
H 1.3549 0.0476 1.2910
H 0.7848 1.0059 -2.3795
C 3.2837 0.5753 -1.5391
N -1.8607 -1.4634 2.7107
H -2.0397 1.5353 -2.6782
H -2.2433 -0.1970 -2.4238
H 3.3643 -0.4617 -1.8704
C -0.8349 2.4289 0.2793
H -1.8111 2.6594 0.7077
Si -0.8666 0.8016 -0.6280
H 0.7951 -0.6203 -1.7475
H 3.2252 1.2066 -2.4258
C -1.5983 -0.3379 1.9780
O -1.8079 -4.7234 1.5293
C 0.7782 0.4340 -1.4440
H 4.1972 0.8278 -1.0003
H -1.6479 0.6204 2.4723
C -2.2100 0.7701 -1.9194
O -2.2521 -4.0417 3.5500
C 2.1795 -0.1112 0.5962
N -1.9539 -3.8591 2.3881
H -3.1883 0.9464 -1.4716
S -1.3139 -2.1944 0.3064
H 3.1086 0.1047 1.1235
C -1.2792 -0.5123 0.6495
H 2.0122 1.8004 -0.3428
H -0.1005 2.4275 1.0854
H 2.1855 -1.1698 0.3270

Structure: CC(C)C[Si](C)(C)c1cnc([N+](=O)[O-])s1

22
C9H10ClNS
C -0.2799 -1.6170 1.7846
N 0.2244 -0.6446 1.1473
C 0.2850 0.8608 -0.8027
C 1.4088 1.4824 -0.2700
C -0.2578 1.3519 -1.9901
Cl 2.1360 4.4119 -2.8872
H -1.4337 -0.1462 -0.0283
H -0.2673 -1.2044 -0.8033
H -0.8212 -4.2775 2.7984
H -2.5469 -4.4233 2.4363
C -1.7456 -3.7244 2.6589
H -1.1361 0.8805 -2.4136
H 1.8273 1.1090 0.6524
C 1.4278 3.0459 -2.0888
H 0.1256 -1.8872 2.7568
C 0.3051 2.4412 -2.6397
H 2.8565 3.0627 -0.4972
S -1.6193 -2.6191 1.2391
C 1.9849 2.5765 -0.9097
H -0.1171 2.8224 -3.5576
C -0.3589 -0.3325 -0.1435
H -1.9975 -3.1691 3.5578

Structure: CS/C=N\Cc1ccc(Cl)cc1

14
C4H5BrO4
O 0.8930 -1.7498 0.3940
O 1.4104 2.0470 -0.8480
C 0.0139 0.0928 -0.7806
C 0.0494 -0.8822 0.3956
H 1.7516 1.3851 -1.4736
O 0.9361 -0.3121 -1.7541
H -1.1112 0.2953 1.7745
H -0.9986 0.1173 -1.1880
Br -2.6612 -1.3825 0.8026
H -0.6921 -1.3751 2.3300
C -0.9623 -0.7417 1.4944
H 1.3862 -1.0873 -1.3813
C 0.3304 1.5135 -0.2894
O -0.3456 2.0799 0.5239

Structure: O=C(O)[C@@H](O)C(=O)CBr

27
C12H13ClO
C 0.8831 2.1856 -1.1383
C 0.3680 1.7251 -2.4743
H -1.2215 1.1708 -3.7287
H -1.0175 -4.6963 2.8913
H -1.0094 1.1536 1.3434
C -0.5103 -1.3924 2.3154
H 1.1208 1.6179 -3.2473
C 1.3503 3.6229 -1.2562
H -0.4999 -0.4497 2.8453
C -0.3477 0.9937 0.5040
H 0.1169 -2.7168 -0.7327
C -0.9114 1.4813 -2.7422
H 0.7017 -0.3560 -0.7197
H 2.0150 3.7368 -2.1074
H -1.0637 -2.5101 4.0540
C -0.1436 -2.6715 0.3170
C 0.1169 -0.2188 0.1798
C -0.1850 -1.4276 0.9546
H 1.7269 1.5626 -0.8246
C -0.7868 -3.7890 2.3517
Cl 2.2481 4.1436 0.1896
O -0.1080 2.1700 -0.1288
H -1.6689 1.5754 -1.9773
C -0.8169 -2.5592 3.0026
H 0.4918 4.2788 -1.3682
C -0.4423 -3.8404 1.0059
H -0.4064 -4.7903 0.4911

Structure: C=C[C@@H](CCl)O/C=C/c1ccccc1

27
C12H13ClO
C -0.0338 2.3574 -1.2501
H -1.0214 -0.8516 -0.4447
C -0.6395 -3.7810 1.2185
C 0.0498 1.4167 0.8896
C 0.1708 -1.9347 2.5326
C -0.0644 -3.2947 2.3878
H -1.1336 1.3989 -2.8185
C 2.0659 1.0406 -1.5997
H -0.0790 3.3116 -0.7128
H 3.0552 0.9417 -2.0211
O -0.4243 1.3104 -0.3805
C -0.9772 -2.8922 0.2036
H 1.6821 0.2203 -1.0092
H 0.3383 2.4165 1.1934
H 0.6195 -1.5621 3.4444
C -0.1575 -1.0271 1.5166
H -1.4311 -3.2599 -0.7062
H 0.2007 -3.9736 3.1860
Cl -2.6440 2.9038 -1.8263
C -0.7432 -1.5296 0.3459
C 0.1393 0.3868 1.7400
H 0.5014 0.6473 2.7257
H -0.8252 -4.8390 1.1010
C -1.0347 2.3906 -2.3859
H -0.7167 3.0939 -3.1500
H 1.7519 2.9634 -2.3841
C 1.3509 2.1456 -1.7959

Structure: C=C[C@@H](CCl)O/C=C\c1ccccc1